Bond strengths (computed, isolated molecules, 298.15 K, machine-learned potential, ±2 kJ/mol):

O=C(O)CCC=C=CB(O)O:

| bond | radicals formed | bond dissociation enthalpy (kJ/mol) |
| --- | --- | --- |
| C-C | [CH2]C(=O)O + [CH2]C=C=CB(O)O | 318.5 |
| C-C | [CH2]CC(=O)O + [CH]=C=CB(O)O | 339.4 |
| C-H | O=C(O)CCC=C=[C]B(O)O + [H] | 352.0 |
| C-H | O=C(O)C[CH]C=C=CB(O)O + [H] | 362.4 |
| C-H | O=C(O)CC[C]=C=CB(O)O + [H] | 367.5 |
| C-H | O=C(O)[CH]CC=C=CB(O)O + [H] | 393.3 |
| C-C | O=[C]O + [CH2]CC=C=CB(O)O | 399.7 |
| C-B | [CH]=C=CCCC(=O)O + O[B]O | 419.7 |
| O-H | [O]C(=O)CCC=C=CB(O)O + [H] | 462.9 |
| C-O | O=[C]CCC=C=CB(O)O + [OH] | 465.4 |
| O-H | [O]B(O)C=C=CCCC(=O)O + [H] | 482.4 |
| B-O | O=C(O)CCC=C=C[B]O + [OH] | 629.6 |

O=C(O)CCC=C=CCO:

| bond | radicals formed | bond dissociation enthalpy (kJ/mol) |
| --- | --- | --- |
| C-C | [CH2]C(=O)O + [CH2]C=C=CCO | 316.0 |
| C-C | [CH]=C=CCCC(=O)O + [CH2]O | 326.2 |
| C-H | O=C(O)CCC=C=C[CH]O + [H] | 338.1 |
| C-C | [CH2]CC(=O)O + [CH]=C=CCO | 341.5 |
| C-O | [CH2]C=C=CCCC(=O)O + [OH] | 348.3 |
| C-H | O=C(O)C[CH]C=C=CCO + [H] | 359.9 |
| C-H | O=C(O)CCC=C=[C]CO + [H] | 371.5 |
| C-H | O=C(O)CC[C]=C=CCO + [H] | 375.8 |
| C-C | O=[C]O + [CH2]CC=C=CCO | 398.0 |
| C-H | O=C(O)[CH]CC=C=CCO + [H] | 398.9 |
| O-H | [O]CC=C=CCCC(=O)O + [H] | 441.8 |
| O-H | [O]C(=O)CCC=C=CCO + [H] | 453.3 |
| C-O | O=[C]CCC=C=CCO + [OH] | 461.0 |

O=CCC=C=C[N+](=O)[O-]:

| bond | radicals formed | bond dissociation enthalpy (kJ/mol) |
| --- | --- | --- |
| C-N | [CH]=C=CCC=O + O=[N+][O-] | 196.0 |
| C-C | [CH]=O + [CH2]C=C=C[N+](=O)[O-] | 291.9 |
| C-C | [CH2]C=O + [CH]=C=C[N+](=O)[O-] | 302.2 |
| C-H | O=C[CH]C=C=C[N+](=O)[O-] + [H] | 344.5 |
| C-H | O=CC[C]=C=C[N+](=O)[O-] + [H] | 368.1 |
| C-H | O=[C]CC=C=C[N+](=O)[O-] + [H] | 375.8 |
| C-H | O=CCC=C=[C][N+](=O)[O-] + [H] | 430.5 |

O=[N+]([O-])CC=C=CCO:

| bond | radicals formed | bond dissociation enthalpy (kJ/mol) |
| --- | --- | --- |
| C-N | O=[N+][O-] + [CH2]C=C=CCO | 199.4 |
| C-C | [CH]=C=CC[N+](=O)[O-] + [CH2]O | 321.5 |
| C-H | O=[N+]([O-])CC=C=C[CH]O + [H] | 329.9 |
| C-C | [CH2][N+](=O)[O-] + [CH]=C=CCO | 330.9 |
| C-O | [CH2]C=C=CC[N+](=O)[O-] + [OH] | 340.4 |
| C-H | O=[N+]([O-])[CH]C=C=CCO + [H] | 357.3 |
| C-H | O=[N+]([O-])CC=C=[C]CO + [H] | 378.1 |
| C-H | O=[N+]([O-])C[C]=C=CCO + [H] | 380.5 |
| O-H | [O]CC=C=CC[N+](=O)[O-] + [H] | 444.2 |

O=[N+]([O-])CC=C=CCc1ccccc1:

| bond | radicals formed | bond dissociation enthalpy (kJ/mol) |
| --- | --- | --- |
| C-N | O=[N+][O-] + [CH2]C=C=CCc1ccccc1 | 203.0 |
| C-C | [CH]=C=CC[N+](=O)[O-] + [CH2]c1ccccc1 | 287.4 |
| C-C | [CH2][N+](=O)[O-] + [CH]=C=CCc1ccccc1 | 333.7 |
| C-H | O=[N+]([O-])CC=C=C[CH]c1ccccc1 + [H] | 335.9 |
| C-H | O=[N+]([O-])[CH]C=C=CCc1ccccc1 + [H] | 354.1 |
| C-H | O=[N+]([O-])CC=C=[C]Cc1ccccc1 + [H] | 370.3 |
| C-C | [CH2]C=C=CC[N+](=O)[O-] + [c]1ccccc1 | 380.1 |
| C-H | O=[N+]([O-])C[C]=C=CCc1ccccc1 + [H] | 382.0 |
| C-H | O=[N+]([O-])CC=C=CCc1[c]cccc1 + [H] | 470.8 |
| C-H | O=[N+]([O-])CC=C=CCc1c[c]ccc1 + [H] | 471.1 |
| C-H | O=[N+]([O-])CC=C=CCc1cc[c]cc1 + [H] | 472.3 |

OCC=C=CCB(O)O:

| bond | radicals formed | bond dissociation enthalpy (kJ/mol) |
| --- | --- | --- |
| C-C | [CH2]O + [CH]=C=CCB(O)O | 323.2 |
| C-C | [CH]=C=CCO + [CH2]B(O)O | 329.1 |
| C-H | O[CH]C=C=CCB(O)O + [H] | 348.1 |
| C-O | [OH] + [CH2]C=C=CCB(O)O | 350.5 |
| C-H | OCC=C=C[CH]B(O)O + [H] | 361.5 |
| C-H | OCC=C=[C]CB(O)O + [H] | 362.6 |
| C-H | OC[C]=C=CCB(O)O + [H] | 381.4 |
| C-B | [CH2]C=C=CCO + O[B]O | 394.6 |
| O-H | [O]CC=C=CCB(O)O + [H] | 442.3 |
| O-H | [O]B(O)CC=C=CCO + [H] | 476.6 |
| B-O | O[B]CC=C=CCO + [OH] | 625.4 |